**Calculated conformers of OB(O)[C@@H](Cl)Cc1ccncc1 (isolated molecules, atoms numbered as in the SMILES, hydrogens last, from a machine-learned potential, ±0.4 kJ/mol)**

conformer: shape | ΔE (kJ/mol)
- 1: H13-O1-B2-O3 180°; O1-B2-O3-H14 0°; O1-B2-C4-Cl5 -2°; B2-C4-C6-C7 -58°; C4-C6-C7-C8 85° | 0.0
- 2: H13-O1-B2-O3 0°; O1-B2-O3-H14 173°; O1-B2-C4-Cl5 -137°; B2-C4-C6-C7 77°; C4-C6-C7-C8 -107° | 10.8
- 3: H13-O1-B2-O3 -177°; O1-B2-O3-H14 -178°; O1-B2-C4-Cl5 176°; B2-C4-C6-C7 70°; C4-C6-C7-C8 72° | 12.5
- 4: H13-O1-B2-O3 2°; O1-B2-O3-H14 -3°; O1-B2-C4-Cl5 93°; B2-C4-C6-C7 68°; C4-C6-C7-C8 79° | 21.0